# Calculated conformers (gas phase, atoms numbered as in the SMILES, hydrogens last, ±0.1 kcal/mol)

## CC(=O)S[C@@H]1CC[C@@]23COCO[C@H]2CNC[C@@H]3N1

| conformer | shape | relative energy (kcal/mol) |
| --- | --- | --- |
| 1 | C1-C2-S4-C5 176°; C2-S4-C5-C6 -165° | 0.00 |
| 2 | C1-C2-S4-C5 179°; C2-S4-C5-C6 -84° | 1.75 |
| 3 | C1-C2-S4-C5 -177°; C2-S4-C5-C6 -87° | 1.84 |
| 4 | C1-C2-S4-C5 180°; C2-S4-C5-C6 62° | 3.42 |

## CN(/C=C/S(C)(=O)=O)CCl

| conformer | shape | relative energy (kcal/mol) |
| --- | --- | --- |
| 1 | C1-N2-C3-C4 8°; C3-C4-S5-C6 110°; C1-N2-C9-Cl10 71° | 0.00 |
| 2 | C1-N2-C3-C4 -8°; C3-C4-S5-C6 109°; C1-N2-C9-Cl10 -69° | 0.48 |
| 3 | C1-N2-C3-C4 -155°; C3-C4-S5-C6 -113°; C1-N2-C9-Cl10 77° | 0.64 |

## CN(/C=C\S(C)(=O)=O)CCl

| conformer | shape | relative energy (kcal/mol) |
| --- | --- | --- |
| 1 | C1-N2-C3-C4 -171°; C3-C4-S5-C6 89°; C1-N2-C9-Cl10 73° | 0.00 |
| 2 | C1-N2-C3-C4 6°; C3-C4-S5-C6 -174°; C1-N2-C9-Cl10 74° | 0.92 |
| 3 | C1-N2-C3-C4 5°; C3-C4-S5-C6 91°; C1-N2-C9-Cl10 74° | 1.94 |
| 4 | C1-N2-C3-C4 43°; C3-C4-S5-C6 50°; C1-N2-C9-Cl10 71° | 2.36 |
| 5 | C1-N2-C3-C4 152°; C3-C4-S5-C6 -57°; C1-N2-C9-Cl10 64° | 2.47 |

## CC(C)(C)[C@@H](O)/C=C/F

| conformer | shape | relative energy (kcal/mol) |
| --- | --- | --- |
| 1 | C1-C2-C5-O6 -62°; C2-C5-O6-H20 173°; C2-C5-C7-C8 122° | 0.00 |
| 2 | C1-C2-C5-O6 59°; C2-C5-O6-H20 -64°; C2-C5-C7-C8 -121° | 1.11 |
| 3 | C1-C2-C5-O6 58°; C2-C5-O6-H20 84°; C2-C5-C7-C8 -8° | 4.89 |
| 4 | C1-C2-C5-O6 57°; C2-C5-O6-H20 -67°; C2-C5-C7-C8 4° | 5.82 |